Conformers, calculated (isolated molecules, atoms numbered as in the SMILES, hydrogens last, ±0.4 kJ/mol):

COC(=O)C#COC[C@]12CCN[C@H]1CCS2:

conformer	shape	relative energy (kJ/mol)
1	C1-O2-C3-O4 0°; C6-O7-C8-C9 177°; O7-C8-C9-C10 54°	0.0
2	C1-O2-C3-O4 0°; C6-O7-C8-C9 96°; O7-C8-C9-C10 51°	3.7
3	C1-O2-C3-O4 -1°; C6-O7-C8-C9 95°; O7-C8-C9-C10 51°	3.7
4	C1-O2-C3-O4 0°; C6-O7-C8-C9 -179°; O7-C8-C9-C10 52°	5.1
5	C1-O2-C3-O4 0°; C6-O7-C8-C9 -176°; O7-C8-C9-C10 -64°	6.9

COC(=O)C#COC[C@]12CCN[C@@H]1CCS2:

conformer	shape	relative energy (kJ/mol)
1	C1-O2-C3-O4 0°; C6-O7-C8-C9 -170°; O7-C8-C9-C10 47°; hydrogen bond N12-H···O7 2.30 Å	0.0
2	C1-O2-C3-O4 0°; C6-O7-C8-C9 179°; O7-C8-C9-C10 46°	0.1
3	C1-O2-C3-O4 0°; C6-O7-C8-C9 -174°; O7-C8-C9-C10 47°; hydrogen bond N12-H···O7 2.30 Å	0.3
4	C1-O2-C3-O4 0°; C6-O7-C8-C9 -172°; O7-C8-C9-C10 -64°	3.1
5	C1-O2-C3-O4 0°; C6-O7-C8-C9 -107°; O7-C8-C9-C10 -67°	4.8

C=C[C@H](C[C@@H](C=C)P(C)C)Oc1ccccc1:

conformer	shape	relative energy (kJ/mol)
1	C1-C2-C3-C4 -106°; C2-C3-C4-C5 67°; C3-C4-C5-C6 62°; C4-C5-C6-C7 -130°; C4-C5-P8-C9 168°	0.0
2	C1-C2-C3-C4 -111°; C2-C3-C4-C5 71°; C3-C4-C5-C6 65°; C4-C5-C6-C7 -126°; C4-C5-P8-C9 167°	1.6
3	C1-C2-C3-C4 -111°; C2-C3-C4-C5 72°; C3-C4-C5-C6 66°; C4-C5-C6-C7 -132°; C4-C5-P8-C9 -81°	1.9
4	C1-C2-C3-C4 -112°; C2-C3-C4-C5 178°; C3-C4-C5-C6 162°; C4-C5-C6-C7 -134°; C4-C5-P8-C9 -90°	6.5
5	C1-C2-C3-C4 -111°; C2-C3-C4-C5 67°; C3-C4-C5-C6 73°; C4-C5-C6-C7 30°; C4-C5-P8-C9 -46°	9.3

CNc1nnn(CN)c1S:

conformer	shape	relative energy (kJ/mol)
1	C1-N2-C3-N4 -22°; N5-N6-C7-N8 -98°; N6-C7-N8-H17 -64°; N6-C9-S10-H19 -99°	0.0
2	C1-N2-C3-N4 142°; N5-N6-C7-N8 -100°; N6-C7-N8-H17 -65°; N6-C9-S10-H19 93°	5.0
3	C1-N2-C3-N4 -138°; N5-N6-C7-N8 -98°; N6-C7-N8-H17 -65°; N6-C9-S10-H19 -99°	5.6
4	C1-N2-C3-N4 21°; N5-N6-C7-N8 -103°; N6-C7-N8-H17 77°; N6-C9-S10-H19 -69°	6.4
5	C1-N2-C3-N4 -148°; N5-N6-C7-N8 -101°; N6-C7-N8-H17 76°; N6-C9-S10-H19 -70°	11.8